Conformers (calculated, gas phase, atoms numbered as in the SMILES, hydrogens last, ±0.004 eV)

CC(=O)NCC[C@H](Cl)c1cccs1

conformer,shape,ΔE (eV)
1,C1-C2-N4-C5 -177°; C2-N4-C5-C6 -79°; N4-C5-C6-C7 -51°; C5-C6-C7-Cl8 -55°; C6-C7-C9-C10 -131°,0.000
2,C1-C2-N4-C5 173°; C2-N4-C5-C6 -77°; N4-C5-C6-C7 -76°; C5-C6-C7-Cl8 -175°; C6-C7-C9-C10 -111°,0.003
3,C1-C2-N4-C5 -175°; C2-N4-C5-C6 71°; N4-C5-C6-C7 73°; C5-C6-C7-Cl8 65°; C6-C7-C9-C10 -69°,0.019
4,C1-C2-N4-C5 -180°; C2-N4-C5-C6 77°; N4-C5-C6-C7 56°; C5-C6-C7-Cl8 180°; C6-C7-C9-C10 -126°,0.026
5,C1-C2-N4-C5 -180°; C2-N4-C5-C6 78°; N4-C5-C6-C7 -173°; C5-C6-C7-Cl8 -60°; C6-C7-C9-C10 -124°,0.037

CC(=O)NCC[C@H](F)Cl

conformer,shape,ΔE (eV)
1,C1-C2-N4-C5 -175°; C2-N4-C5-C6 -78°; N4-C5-C6-C7 -59°; C5-C6-C7-F8 -57°,0.000
2,C1-C2-N4-C5 178°; C2-N4-C5-C6 -76°; N4-C5-C6-C7 172°; C5-C6-C7-F8 -177°,0.020
3,C1-C2-N4-C5 -174°; C2-N4-C5-C6 74°; N4-C5-C6-C7 84°; C5-C6-C7-F8 60°,0.025
4,C1-C2-N4-C5 -173°; C2-N4-C5-C6 84°; N4-C5-C6-C7 77°; C5-C6-C7-F8 -57°,0.032
5,C1-C2-N4-C5 -178°; C2-N4-C5-C6 -88°; N4-C5-C6-C7 79°; C5-C6-C7-F8 -171°,0.037

18
CC(=O)NCC[C@H](F)Cl conformer 1, 0.000 eV
C 2.801 0.447 0.254
C 1.564 -0.398 0.081
O 1.545 -1.394 -0.621
N 0.462 0.012 0.766
C -0.755 -0.777 0.760
C -1.555 -0.621 -0.529
C -1.957 0.809 -0.768
F -2.679 1.277 0.302
Cl -2.959 0.957 -2.222
H 3.217 0.659 -0.727
H 2.610 1.381 0.778
H 3.536 -0.130 0.810
H 0.537 0.800 1.382
H -1.354 -0.473 1.614
H -0.488 -1.826 0.876
H -0.958 -0.962 -1.373
H -2.457 -1.231 -0.477
H -1.109 1.473 -0.905

18
CC(=O)NCC[C@H](F)Cl conformer 2, 0.020 eV
C -2.757 -1.413 0.177
C -1.502 -0.789 -0.375
O -0.929 -1.232 -1.355
N -1.035 0.300 0.292
C 0.186 0.955 -0.125
C 1.423 0.170 0.293
C 2.689 0.732 -0.293
F 3.749 -0.047 0.068
Cl 3.000 2.388 0.288
H -3.462 -1.552 -0.638
H -3.221 -0.819 0.962
H -2.509 -2.396 0.573
H -1.511 0.615 1.115
H 0.202 1.955 0.303
H 0.162 1.049 -1.211
H 1.328 -0.853 -0.073
H 1.520 0.147 1.378
H 2.666 0.791 -1.378

18
CC(=O)NCC[C@H](F)Cl conformer 3, 0.025 eV
C -1.648 -1.891 1.398
C -0.769 -0.667 1.357
O 0.037 -0.412 2.237
N -0.927 0.137 0.273
C -0.039 1.261 0.068
C 1.365 0.873 -0.393
C 1.511 0.643 -1.874
F 1.174 1.781 -2.555
Cl 0.478 -0.676 -2.490
H -2.065 -1.987 2.396
H -2.452 -1.860 0.666
H -1.029 -2.767 1.208
H -1.463 -0.204 -0.503
H 0.047 1.779 1.020
H -0.501 1.939 -0.648
H 1.702 -0.008 0.151
H 2.053 1.686 -0.153
H 2.525 0.375 -2.156

18
CC(=O)NCC[C@H](F)Cl conformer 4, 0.032 eV
C 1.736 -0.546 -2.231
C 0.352 -0.516 -1.633
O -0.490 -1.355 -1.901
N 0.100 0.520 -0.784
C -1.139 0.560 -0.039
C -1.098 -0.245 1.260
C -0.354 0.475 2.353
F 0.927 0.769 1.951
Cl -0.259 -0.507 3.825
H 2.345 0.306 -1.937
H 2.227 -1.465 -1.918
H 1.644 -0.569 -3.314
H 0.881 1.050 -0.443
H -1.905 0.143 -0.686
H -1.393 1.602 0.162
H -0.637 -1.216 1.080
H -2.113 -0.419 1.618
H -0.825 1.413 2.635

CC(=O)NCC[C@H](S)Cl

conformer,shape,ΔE (eV)
1,C1-C2-N4-C5 176°; C2-N4-C5-C6 97°; N4-C5-C6-C7 -68°; C5-C6-C7-S8 -67°; C6-C7-S8-H19 83°,0.000
2,C1-C2-N4-C5 177°; C2-N4-C5-C6 77°; N4-C5-C6-C7 53°; C5-C6-C7-S8 -178°; C6-C7-S8-H19 -52°,0.012
3,C1-C2-N4-C5 174°; C2-N4-C5-C6 -103°; N4-C5-C6-C7 64°; C5-C6-C7-S8 52°; C6-C7-S8-H19 -63°,0.020
4,C1-C2-N4-C5 -177°; C2-N4-C5-C6 -77°; N4-C5-C6-C7 -56°; C5-C6-C7-S8 -57°; C6-C7-S8-H19 -53°,0.044
5,C1-C2-N4-C5 178°; C2-N4-C5-C6 -77°; N4-C5-C6-C7 171°; C5-C6-C7-S8 -175°; C6-C7-S8-H19 -54°,0.056

19
CC(=O)NCC[C@H](S)Cl conformer 1, 0.000 eV
C 2.120 -1.308 -1.443
C 1.271 -0.236 -0.809
O 0.919 0.756 -1.430
N 0.936 -0.436 0.490
C 0.192 0.540 1.267
C -1.301 0.246 1.337
C -2.007 0.399 -0.000
S -2.055 2.101 -0.622
Cl -3.699 -0.149 0.189
H 2.205 -2.204 -0.833
H 1.694 -1.562 -2.409
H 3.114 -0.899 -1.614
H 1.252 -1.275 0.940
H 0.601 0.552 2.276
H 0.366 1.517 0.821
H -1.767 0.925 2.051
H -1.456 -0.775 1.695
H -1.566 -0.235 -0.763
H -0.819 2.041 -1.143

19
CC(=O)NCC[C@H](S)Cl conformer 2, 0.012 eV
C -1.940 2.158 -0.830
C -1.506 0.987 0.015
O -2.267 0.083 0.317
N -0.212 1.000 0.432
C 0.305 -0.037 1.303
C 0.585 -1.344 0.570
C 1.472 -1.185 -0.650
S 1.746 -2.721 -1.537
Cl 3.022 -0.381 -0.195
H -1.111 2.787 -1.148
H -2.466 1.780 -1.702
H -2.640 2.759 -0.253
H 0.379 1.770 0.180
H 1.214 0.341 1.763
H -0.429 -0.232 2.084
H -0.358 -1.774 0.232
H 1.049 -2.048 1.263
H 1.010 -0.518 -1.374
H 2.145 -3.424 -0.470

19
CC(=O)NCC[C@H](S)Cl conformer 3, 0.020 eV
C -0.612 0.505 2.679
C 0.243 -0.008 1.550
O 1.431 0.263 1.450
N -0.401 -0.814 0.667
C 0.222 -1.301 -0.545
C -0.210 -0.578 -1.816
C 0.145 0.900 -1.945
S 1.872 1.313 -1.684
Cl -0.970 1.913 -0.943
H -1.563 0.882 2.305
H -0.079 1.301 3.187
H -0.814 -0.299 3.386
H -1.401 -0.872 0.744
H 1.297 -1.218 -0.404
H -0.015 -2.358 -0.662
H -1.289 -0.678 -1.954
H 0.274 -1.086 -2.654
H -0.061 1.217 -2.964
H 1.931 0.919 -0.397

19
CC(=O)NCC[C@H](S)Cl conformer 4, 0.044 eV
C 0.033 -1.973 2.284
C -0.398 -1.521 0.911
O -0.542 -2.300 -0.015
N -0.622 -0.188 0.766
C -1.103 0.358 -0.489
C -0.009 0.472 -1.544
C 1.192 1.281 -1.087
S 0.816 2.962 -0.560
Cl 2.437 1.250 -2.378
H -0.756 -2.591 2.707
H 0.240 -1.146 2.961
H 0.921 -2.591 2.183
H -0.531 0.416 1.562
H -1.533 1.334 -0.279
H -1.884 -0.296 -0.873
H -0.422 0.927 -2.446
H 0.337 -0.528 -1.806
H 1.657 0.819 -0.219
H 0.168 3.314 -1.678

CC(=O)O[C@H](Cl)CCC(F)F

conformer,shape,ΔE (eV)
1,C1-C2-O4-C5 176°; C2-O4-C5-Cl6 -83°; O4-C5-C7-C8 179°; C5-C7-C8-C9 74°; C7-C8-C9-F10 57°,0.000
2,C1-C2-O4-C5 -179°; C2-O4-C5-Cl6 -84°; O4-C5-C7-C8 -56°; C5-C7-C8-C9 -65°; C7-C8-C9-F10 70°,0.008
3,C1-C2-O4-C5 -177°; C2-O4-C5-Cl6 -153°; O4-C5-C7-C8 63°; C5-C7-C8-C9 -60°; C7-C8-C9-F10 -169°,0.010
4,C1-C2-O4-C5 175°; C2-O4-C5-Cl6 -83°; O4-C5-C7-C8 -63°; C5-C7-C8-C9 86°; C7-C8-C9-F10 62°,0.017
5,C1-C2-O4-C5 176°; C2-O4-C5-Cl6 -141°; O4-C5-C7-C8 57°; C5-C7-C8-C9 -176°; C7-C8-C9-F10 -58°,0.029